Tautomers (calculated, isolated molecules, 298.15 K, ±0.5 kcal/mol)

tautomer A: tautomer B | ΔH (A to B) (kcal/mol) | ΔG (A to B) (kcal/mol)
NCc1c[nH]c(Br)n1: NCc1cnc(Br)[nH]1 | -0.5 | -0.3
NCc1c[nH]c(C(=O)O)n1: NCc1cnc(C(=O)O)[nH]1 | -0.7 | -0.7
NCc1c[nH]c(C(=O)O)n1: NCC1=NC(=C(O)O)N=C1 | 22.5 | 22.6
NCc1c[nH]c(C(=O)O)n1: NCC1=NC(C(=O)O)N=C1 | 23.1 | 22.3
NCc1c[nH]c(C(F)(F)F)n1: NCc1cnc(C(F)(F)F)[nH]1 | -0.8 | -0.5
NCc1c[nH]c(C(N)=O)n1: N=C(O)C1N=CC(CN)=N1 | 36.2 | 36.3
NCc1c[nH]c(C(N)=O)n1: NCC1=NC(=C(N)O)N=C1 | 20.0 | 20.1
NCc1c[nH]c(C(N)=O)n1: N=C(O)c1nc(CN)c[nH]1 | 12.4 | 12.9
NCc1c[nH]c(C(N)=O)n1: NCc1cnc(C(N)=O)[nH]1 | -0.4 | -0.3